Calculated electron affinities of radicals (isolated molecules, 298.15 K, ±0.5 kcal/mol):

radical: anion; electron affinity (kcal/mol)
- C=CCC=CCC[NH]: C=CCC=CCC[NH-]; 21.7
- C=CCC=C[CH]C(N)=O: C=CCC=C[CH-]C(N)=O; 37.8
- C=CCC=C[CH]C#N: C=CCC=C[CH-]C#N; 39.1
- CC(=O)[CH]C=CCC(C)C: CC(=O)[CH-]C=CCC(C)C; 40.9
- CC(=O)CC=C[CH]C(N)=O: CC(=O)CC=C[CH-]C(N)=O; 42.4
- [CH2]C(=O)CC=CCC(C)C: [CH2-]C(=O)CC=CCC(C)C; 45.5
- C=CCC=C[CH]S(C)(=O)=O: C=CCC=C[CH-]S(C)(=O)=O; 48.5
- CC(=O)[CH]C=CCC(=O)OO: CC(=O)[CH-]C=CCC(=O)OO; 49.2
- [CH2]C(=O)CC=CCC(=O)OO: [CH2-]C(=O)CC=CCC(=O)OO; 50.4
- C=CCC=C[CH]C(=O)N=[N+]=[N-]: C=CCC=C[CH-]C(=O)N=[N+]=[N-]; 51.0
- CC(=O)[CH]C=CCC(N)=O: CC(=O)[CH-]C=CCC(N)=O; 53.4
- [CH2]S(=O)(=O)CC=CCC=C: C=CCC=CCS([CH2-])(=O)=O; 53.6
- CC(=O)CC=C[CH]C(=O)OO: CC(=O)CC=C[CH-]C(=O)OO; 55.1
- [CH2]C(=O)CC=CCC(N)=O: [CH2-]C(=O)CC=CCC(N)=O; 61.3
- CC(=O)CC=CCC(=O)O[O]: CC(=O)CC=CCC(=O)O[O-]; 62.0
- C=CCC=CCC([NH])=O: C=CCC=CCC([NH-])=O; 67.9
- CC(=O)CC=CCC([NH])=O: CC(=O)CC=CCC([NH-])=O; 73.7